# Geometry and vibrations, calculated (isolated molecules, Å, at the energy minimum)

## C=C[C@H](C#N)C[C@@H]1CO1, C7H9NO

Vibrational wavenumbers, cm⁻¹: 62, 72, 98, 135, 180, 226, 308, 364, 424, 468, 550, 630, 659, 787, 825, 878, 952, 959, 973, 990, 1015, 1058, 1102, 1116, 1155, 1168, 1178, 1236, 1280, 1294, 1326, 1352, 1378, 1455, 1461, 1479, 1537, 1694, 2294, 3044, 3054, 3106, 3114, 3141, 3152, 3166, 3211, 3248
Zero-point energy: 3.990 eV
Entropy at 298.15 K (vibrations below 60 cm^-1 counted as 60): 400.6 J/(mol K)
Rotational constants (GHz): 3.112, 0.962, 0.801

18
C7H9NO
H -1.904 -0.344 -1.649
H 1.561 2.929 2.154
C 1.021 -1.511 -0.303
H 0.547 0.153 -1.446
C -0.276 0.417 0.509
H -0.757 -3.124 -1.045
O 1.367 2.224 0.158
H 1.740 0.547 1.392
C 0.930 1.156 1.005
H -2.386 -2.714 -1.821
H -1.030 1.139 0.195
H -0.701 -0.196 1.305
C 0.838 2.543 1.449
C 0.059 -0.478 -0.698
C -1.457 -2.375 -1.389
N 1.764 -2.326 0.044
H -0.127 3.036 1.435
C -1.188 -1.076 -1.295

## CCc1ncc(C(C)(C)CC)nn1, C10H17N3

Vibrational wavenumbers, cm⁻¹: 26, 45, 48, 90, 154, 182, 205, 239, 245, 258, 280, 319, 324, 353, 377, 378, 411, 472, 500, 532, 611, 654, 686, 784, 798, 820, 841, 860, 938, 959, 969, 995, 1014, 1024, 1050, 1077, 1079, 1090, 1093, 1104, 1172, 1209, 1244, 1268, 1286, 1307, 1350, 1363, 1370, 1376, 1399, 1409, 1418, 1423, 1454, 1485, 1488, 1497, 1499, 1507, 1509, 1511, 1513, 1518, 1528, 1550, 1605, 3031, 3032, 3036, 3040, 3043, 3071, 3087, 3104, 3108, 3112, 3114, 3114, 3122, 3127, 3131, 3136, 3192
Zero-point energy: 7.113 eV
Entropy at 298.15 K (vibrations below 60 cm^-1 counted as 60): 485.1 J/(mol K)
Rotational constants (GHz): 1.617, 0.451, 0.438

30
C10H17N3
C 2.365 -0.121 1.516
C -2.248 0.813 -0.002
H 0.609 -2.330 -2.288
C -0.241 0.875 -1.021
H 3.251 -0.901 -1.660
C -3.391 2.474 1.456
C 2.014 -1.371 0.721
H -3.032 1.979 2.357
H 0.355 -3.028 -0.683
N -0.835 -0.958 0.337
H -2.676 3.247 1.178
H 1.970 -3.041 -1.413
H 2.762 -0.392 2.493
H 1.486 0.503 1.681
C -3.555 1.463 0.322
H 1.903 -0.211 -2.557
C 1.052 -2.464 -1.300
H -3.921 1.965 -0.573
H 0.460 1.389 -1.664
H 2.570 0.645 -1.163
C 2.323 -0.340 -1.558
H -4.264 0.689 0.607
H 1.325 -1.987 1.300
N -2.004 -0.370 0.564
N -1.398 1.477 -0.799
H 3.119 0.484 1.013
C 1.367 -1.112 -0.652
H -4.342 2.952 1.684
H 2.914 -1.967 0.553
C 0.062 -0.364 -0.449

## C=C/C=C(/OC)C(=O)Cl, C6H7ClO2

Vibrational wavenumbers, cm⁻¹: 19, 102, 117, 170, 195, 206, 302, 306, 367, 410, 436, 524, 549, 666, 668, 720, 884, 930, 932, 1021, 1031, 1066, 1182, 1191, 1243, 1271, 1324, 1372, 1455, 1482, 1506, 1515, 1626, 1670, 1802, 3024, 3094, 3147, 3167, 3183, 3229, 3251
Zero-point energy: 3.246 eV
Entropy at 298.15 K (vibrations below 60 cm^-1 counted as 60): 406.9 J/(mol K)
Rotational constants (GHz): 1.894, 0.967, 0.650

16
C6H7ClO2
H 3.304 0.497 1.916
C -0.494 -0.625 -0.459
C -2.051 1.111 -0.822
O 0.837 -2.609 -0.539
H -2.135 1.364 0.236
O -1.676 -0.244 -0.989
C 2.361 0.756 1.461
H 2.031 1.784 1.545
H 1.978 -1.178 0.737
C -0.216 -2.071 -0.678
Cl -1.633 -3.013 -1.167
C 0.357 0.186 0.211
C 1.627 -0.162 0.816
H -1.332 1.777 -1.301
H -3.019 1.209 -1.301
H 0.061 1.220 0.333

## COCCC(=O)/N=C\OC(F)(F)F, C6H8F3NO3

Vibrational wavenumbers, cm⁻¹: 27, 38, 42, 77, 93, 106, 127, 193, 216, 254, 274, 345, 401, 426, 440, 478, 571, 597, 624, 643, 673, 745, 789, 864, 939, 942, 975, 1043, 1094, 1121, 1171, 1186, 1212, 1216, 1224, 1263, 1272, 1288, 1326, 1368, 1427, 1433, 1450, 1483, 1500, 1512, 1530, 1760, 1795, 2992, 2998, 3031, 3054, 3058, 3127, 3146, 3188
Zero-point energy: 4.102 eV
Entropy at 298.15 K (vibrations below 60 cm^-1 counted as 60): 486.3 J/(mol K)
Rotational constants (GHz): 1.109, 0.576, 0.444

21
C6H8F3NO3
F -2.578 -0.573 -1.068
C 1.229 1.347 0.477
H -0.795 2.189 -0.943
C 2.002 0.190 1.065
F -2.383 -2.637 -1.616
F -2.944 -2.111 0.396
H 1.544 2.284 0.949
H 1.420 1.431 -0.599
O 1.853 -2.199 1.069
H -1.977 1.892 0.352
H -0.701 3.112 0.574
H 1.850 0.124 2.140
O -0.144 1.120 0.708
H 3.069 0.342 0.890
N 1.217 -1.135 -0.859
C -0.940 2.136 0.141
O -0.902 -1.754 -0.206
C 1.657 -1.164 0.488
C 0.034 -1.412 -1.156
H -0.321 -1.415 -2.179
C -2.191 -1.769 -0.624